## Computed geometry (isolated molecules, Å, at the energy minimum)

### Cc1ccc(C/C(O)=C\C(C)(C)C)cc1, C14H20O

35
Cc1ccc(C/C(O)=C\C(C)(C)C)cc1
H -1.351 -0.810 -0.173
C 0.685 3.473 0.854
C 1.067 -2.980 -2.243
C -0.245 -3.408 -2.072
H 1.052 3.069 -0.089
C -0.725 -4.709 -2.652
H -2.255 1.662 1.140
H -2.133 -2.919 -1.174
C -1.532 2.311 0.645
C 0.647 -0.982 -0.941
C -0.671 -1.413 -0.763
C 1.509 -1.783 -1.682
H 1.545 3.652 1.498
C -0.787 3.210 2.826
C -1.108 -2.603 -1.323
H 0.208 4.432 0.644
C 0.345 1.219 1.941
H -1.676 -4.580 -3.168
H 2.534 -1.467 -1.830
H 2.174 0.459 -0.556
H -2.017 3.265 0.435
H 0.051 3.403 3.497
C -0.307 2.529 1.541
H -0.004 -5.112 -3.361
H 1.622 -1.480 1.158
H 0.573 1.150 -0.753
H -1.271 1.855 -0.309
H 0.350 0.990 3.002
H -0.875 -5.451 -1.868
H 1.755 -3.585 -2.819
H -1.269 4.161 2.597
O 1.547 -0.763 1.795
C 0.951 0.310 1.172
C 1.116 0.315 -0.321
H -1.506 2.580 3.352

Rotational constants (GHz): 1.412, 0.267, 0.255

### Cc1ccc(C/C(O)=C\CO)cc1, C11H14O2

27
Cc1ccc(C/C(O)=C\CO)cc1
C -1.438 0.742 -0.646
H -2.757 -0.646 3.503
C 1.318 0.111 -2.101
C -0.114 0.901 -0.232
H -0.525 0.083 3.038
H 0.625 2.086 -1.863
C -2.111 0.105 1.596
H 1.535 -1.576 0.489
O 0.531 0.104 -3.220
H -1.695 0.918 -1.682
H -3.841 0.545 2.790
C 0.196 0.660 1.103
H 2.325 -1.664 -2.539
H -3.438 0.232 -0.085
H 0.717 -0.694 -3.722
C -3.185 -0.297 2.566
C -2.417 0.350 0.256
C -0.790 0.265 2.005
C 2.221 -0.841 -1.839
H -3.804 -1.095 2.157
O 2.456 -1.825 0.369
H 4.015 -1.298 -0.778
C 3.016 -0.917 -0.577
H 1.846 1.622 -0.685
H 1.216 0.781 1.448
C 0.966 1.275 -1.220
H 3.128 0.074 -0.131

Rotational constants (GHz): 1.286, 0.500, 0.406

### Cc1ccc(C/C(O)=C\S(C)(=O)=O)cc1, C11H14O3S

29
Cc1ccc(C/C(O)=C\S(C)(=O)=O)cc1
O 0.749 -1.543 -2.472
O -2.133 1.787 -2.233
H 3.050 -0.517 -1.195
C 2.220 0.186 -1.227
S 1.291 -0.229 -2.672
C -1.709 -0.351 -1.338
H 0.274 1.844 -3.259
H -0.382 -2.366 -0.094
C 0.077 -1.501 1.819
O 2.120 0.040 -3.810
H -0.710 1.641 2.764
C -1.203 0.764 0.875
H 2.589 1.203 -1.329
H -2.794 -0.253 -1.293
C 0.583 -0.388 4.026
H -1.460 -1.279 -1.844
C -1.125 -0.364 0.056
C -1.201 0.807 -2.146
H 1.285 -1.209 4.153
H 0.580 -2.390 2.176
H -1.700 1.655 0.513
H -0.204 -0.504 4.773
H -1.779 2.522 -2.745
C -0.478 -1.496 0.541
C 0.009 0.948 -2.712
H 1.587 0.075 -0.350
C 0.004 -0.379 2.640
H 1.104 0.544 4.240
C -0.644 0.755 2.145

Rotational constants (GHz): 0.870, 0.367, 0.304

### N#C/C=C(\O)CB(O)O, C4H6BNO3

15
N#C/C=C(\O)CB(O)O
H -1.894 0.394 0.819
C 0.709 -0.002 0.834
H 1.553 -0.688 0.812
C 0.468 0.412 -2.928
H -0.937 -1.847 3.103
H 1.741 -0.765 -1.624
O -0.666 1.304 -0.575
B -0.489 -0.632 1.669
O -1.788 -0.274 1.502
N 0.016 0.860 -3.898
H -0.865 1.547 -1.490
C 0.932 -0.057 -1.669
H 1.033 0.892 1.377
O -0.165 -1.550 2.615
C 0.350 0.406 -0.546

Rotational constants (GHz): 4.267, 0.777, 0.713